Reaction energies (computed, isolated molecules, 298.15 K, from a machine-learned potential, ±3 kJ/mol)

reaction: type, ΔH (kJ/mol)
- acetic acid (CC(=O)O) + CSCC#CCO → CSCC#CCOC(C)=O + water (O): reverse of the hydrolysis of the C(=O)-O bond, -17
- C#CCSC + CCS(C)(=O)=O → CSCC#CCS(C)(=O)=O + methane (C): reverse of the exchange of groups with methane, -25
- O=[N+]([O-])CC#CCSCCl + hydrogen chloride (Cl) → CSCC#CC[N+](=O)[O-] + chlorine (ClCl): reverse of the chlorination of a saturated carbon, 117
- ClCC#CCC(Cl)c1ccccc1 + hydrogen chloride (Cl) → ClCC#CCCc1ccccc1 + chlorine (ClCl): reverse of the chlorination of a saturated carbon, 122
- ClCC#CCc1cccc(Cl)c1 + hydrogen chloride (Cl) → ClCC#CCc1ccccc1 + chlorine (ClCl): reverse of the chlorination of the aromatic ring, 123
- NCC#CCC(F)(F)F + hydrogen bromide (Br) → FC(F)(F)CC#CCBr + ammonia (N): reverse of the exchange of bromine for amino, -12
- NCC#CCF + hydrogen bromide (Br) → FCC#CCBr + ammonia (N): reverse of the exchange of bromine for amino, -12
- FCC#CC(S)Cl + hydrogen chloride (Cl) → FCC#CCS + chlorine (ClCl): reverse of the chlorination of a saturated carbon, 102
- N#CCC#CC(Cl)C#N + hydrogen chloride (Cl) → N#CCC#CCC#N + chlorine (ClCl): reverse of the chlorination of a saturated carbon, 83
- CC#CCC(=O)O + acetonitrile (CC#N) → N#CCC#CCC(=O)O + methane (C): reverse of the exchange of groups with methane, 14
- NC(=O)CC#CCC(F)(F)F → N#CCC#CCC(F)(F)F + water (O): reverse of the addition of water to the C≡N bond, 94
- CC#CCCN + acetonitrile (CC#N) → N#CCC#CCCN + methane (C): reverse of the exchange of groups with methane, 12